Geometry and vibrations, calculated (isolated molecules, Å, at the energy minimum)

**C=C[C@@H](N/C=C\OC(C)=O)NC(C)=O, C9H14N2O3**

Harmonic vibrations (cm^-1): 44, 61, 80, 88, 93, 106, 118, 121, 133, 170, 197, 216, 261, 330, 350, 395, 412, 463, 480, 532, 584, 594, 622, 642, 666, 715, 733, 803, 840, 888, 922, 940, 966, 983, 1008, 1016, 1026, 1051, 1066, 1070, 1073, 1099, 1144, 1200, 1244, 1265, 1273, 1320, 1342, 1389, 1405, 1408, 1412, 1445, 1483, 1484, 1488, 1492, 1509, 1537, 1698, 1726, 1732, 1806, 3054, 3061, 3072, 3139, 3144, 3152, 3153, 3164, 3180, 3204, 3244, 3252, 3545, 3633
Zero-point energy: 6.246 eV
Entropy at 298.15 K (vibrations below 60 cm^-1 counted as 60): 524.0 J/(mol K)
Rotational constants (GHz): 1.073, 0.510, 0.409

28
C=C[C@@H](N/C=C\OC(C)=O)NC(C)=O
C -1.548 -3.210 -1.725
C -0.320 -2.841 -1.371
C 0.137 -1.415 -1.243
N -0.960 -0.462 -1.210
C -1.681 -0.418 -0.010
C -1.881 0.695 0.691
O -1.353 1.892 0.210
C -0.448 2.498 1.022
C 0.155 3.689 0.351
O -0.171 2.084 2.116
N 1.029 -1.319 -0.090
C 1.659 -0.145 0.188
C 2.368 -0.066 1.512
O 1.640 0.791 -0.601
H -2.311 -2.473 -1.933
H -1.802 -4.254 -1.827
H 0.443 -3.588 -1.186
H 0.733 -1.148 -2.117
H -0.591 0.456 -1.419
H -2.110 -1.347 0.338
H -2.463 0.751 1.596
H -0.585 4.214 -0.246
H 0.590 4.344 1.097
H 0.939 3.320 -0.310
H 0.912 -1.978 0.661
H 2.449 -1.034 2.003
H 1.811 0.618 2.150
H 3.361 0.345 1.352

**C=C[C@@H](N/C=C/OC(C)=O)[S@@](C)=O, C8H13NO3S**

Harmonic vibrations (cm^-1): 21, 37, 52, 59, 73, 98, 103, 161, 188, 194, 217, 258, 276, 303, 341, 362, 390, 407, 438, 503, 601, 605, 627, 667, 702, 736, 799, 848, 912, 943, 948, 950, 956, 974, 1014, 1022, 1070, 1070, 1094, 1142, 1167, 1219, 1253, 1281, 1307, 1322, 1329, 1330, 1342, 1411, 1456, 1461, 1474, 1481, 1488, 1522, 1686, 1735, 1803, 2966, 3048, 3067, 3142, 3144, 3157, 3162, 3176, 3183, 3199, 3242, 3269, 3488
Zero-point energy: 5.608 eV
Entropy at 298.15 K (vibrations below 60 cm^-1 counted as 60): 528.8 J/(mol K)
Rotational constants (GHz): 1.512, 0.294, 0.265

26
C=C[C@@H](N/C=C/OC(C)=O)[S@@](C)=O
C -1.055 -1.795 1.469
C -1.657 -0.809 0.807
C -1.196 0.610 0.840
N -1.265 1.266 -0.439
C -0.254 0.991 -1.361
C 0.629 -0.005 -1.273
O 1.524 -0.163 -2.326
C 2.441 -1.148 -2.194
C 3.343 -1.184 -3.389
O 2.510 -1.876 -1.239
S -2.379 1.581 1.881
C -1.595 1.203 3.449
O -2.081 3.007 1.584
H -0.151 -1.620 2.040
H -1.436 -2.805 1.441
H -2.547 -0.994 0.218
H -0.202 0.693 1.304
H -1.414 2.263 -0.316
H -0.240 1.642 -2.223
H 0.708 -0.734 -0.486
H 3.926 -0.266 -3.428
H 2.753 -1.240 -4.300
H 4.006 -2.038 -3.313
H -1.585 0.124 3.593
H -2.192 1.679 4.222
H -0.589 1.616 3.438